Tautomeric equilibria, calculated (isolated molecules, 298.15 K, from a machine-learned potential, ±2 kJ/mol):

| tautomer A | tautomer B | ΔH (A to B) (kJ/mol) | ΔG (A to B) (kJ/mol) |
| --- | --- | --- | --- |
| CCCNC(=O)C(S)CCN | CCCNC(O)C(=S)CCN | 109.2 | 115.1 |
| CCCNC(=O)C(S)CCN | CCCN=C(O)C(S)CCN | 55.2 | 58.6 |
| CCCNC(=O)C(S)CCN | CCCNC(O)C(S)=CCN | 113.5 | 115.5 |
| CCCNC(=O)C(S)CCN | CCCNC(O)=C(S)CCN | 70.0 | 74.5 |
| CCNC(=O)C(C)CC | CCN=C(O)C(C)CC | 63.5 | 64.3 |
| CCNC(=O)C(C)CC | CCNC(O)=C(C)CC | 111.7 | 110.1 |
| CCNC(=O)C(CC(C)=O)C(C)=O | C=C(O)C(CC(C)=O)C(O)=NCC | 95.5 | 101.7 |
| CCNC(=O)C(CC(C)=O)C(C)=O | C=C(O)CC(C(C)=O)C(=O)NCC | 57.0 | 59.3 |
| CCNC(=O)C(CC(C)=O)C(C)=O | C=C(O)CC(C(=O)NCC)=C(C)O | 57.4 | 63.7 |
| CCNC(=O)C(CC(C)=O)C(C)=O | CCNC(O)=C(CC(C)=O)C(C)=O | 16.4 | 22.4 |
| CCNC(=O)C(CC=O)NC(C)=O | C=C(O)NC(CC=O)C(O)=NCC | 171.2 | 175.9 |
| CCNC(=O)C(CC=O)NC(C)=O | CCNC(=O)C(CC=O)N=C(C)O | 56.1 | 59.9 |
| CCNC(=O)C(CC=O)NC(C)=O | CCN=C(O)C(C=CO)NC(C)=O | 101.8 | 102.1 |
| CCNC(=O)C(CC=O)NC(C)=O | CCN=C(O)C(CC=O)NC(C)=O | 56.2 | 58.2 |